Electron affinities of radicals (computed, gas phase, 298.15 K, ±0.5 kcal/mol)

{"radical": "[NH]CC1(OCc2ccc(O)cc2)CCSc2cc(S)ccc21", "anion": "[NH-]CC1(OCc2ccc(O)cc2)CCSc2cc(S)ccc21", "electron_affinity_kcal_per_mol": 32.2}
{"radical": "NCC1(OCc2ccc([O])cc2)CCSc2cc(S)ccc21", "anion": "NCC1(OCc2ccc([O-])cc2)CCSc2cc(S)ccc21", "electron_affinity_kcal_per_mol": 58.3}
{"radical": "NCC1(OCc2ccc(O)cc2)CCSc2cc([S])ccc21", "anion": "NCC1(OCc2ccc(O)cc2)CCSc2cc([S-])ccc21", "electron_affinity_kcal_per_mol": 59.9}
{"radical": "[O]C(=CC(=O)C[SiH3])CO", "anion": "O=C(C=C([O-])CO)C[SiH3]", "electron_affinity_kcal_per_mol": 71.2}
{"radical": "O=C([CH][SiH3])C=C(O)CO", "anion": "O=C(C=C(O)CO)[CH-][SiH3]", "electron_affinity_kcal_per_mol": 65.6}
{"radical": "CSc1cccc2c1[N]C(Cl)=C2", "anion": "CSc1cccc2cc(Cl)[n-]c12", "electron_affinity_kcal_per_mol": 67.0}
{"radical": "C=Cc1cccc([O])n1", "anion": "C=Cc1cccc([O-])n1", "electron_affinity_kcal_per_mol": 64.3}
{"radical": "CC(N=O)c1ccc([NH])cc1", "anion": "CC(N=O)c1ccc([NH-])cc1", "electron_affinity_kcal_per_mol": 46.3}
{"radical": "[O]c1cncc(Cc2ccccc2)c1", "anion": "[O-]c1cncc(Cc2ccccc2)c1", "electron_affinity_kcal_per_mol": 60.4}